**Calculated vibrations of C=Cc1ccncc1Br, C7H6BrN (isolated molecules, harmonic)**

Frequencies (harmonic, cm-1): 78, 126, 178, 226, 267, 329, 417, 458, 505, 582, 664, 709, 774, 811, 853, 944, 950, 994, 1016, 1038, 1052, 1112, 1184, 1243, 1255, 1318, 1332, 1430, 1454, 1509, 1577, 1625, 1679, 3155, 3182, 3187, 3189, 3204, 3249
Zero-point energy: 69.8 kcal/mol
Entropy at 298.15 K (vibrations below 60 cm^-1 counted as 60): 379.8 J/(mol K)
Rotational constants (GHz): 1.562, 0.967, 0.601